**Bonds broken and formed, calculated (isolated molecules, 298.15 K, bond dissociation enthalpies in kcal/mol, ±0.5 kcal/mol)**

c1cc2c(cn1)CCC2 + CCl (chloromethane) → CC1CCc2cnccc21 + Cl (hydrogen chloride); broken C-H in c1cc2c(cn1)CCC2 87.7, C-Cl in CCl (chloromethane) 83.6; formed C-C in CC1CCc2cnccc21 77.8, H-Cl in Cl (hydrogen chloride) 103.0; ΔH 171.3 - 180.8 = -9.5 kcal/mol